## Enthalpies of homolysis (computed, gas phase, 298.15 K, machine-learned potential, ±0.6 kcal/mol)

### CN(C1CCCO1)C1NCCCC1SCC(N)=O

| bond | radicals formed | enthalpy of homolysis (kcal/mol) |
| --- | --- | --- |
| C-N | [CH3] + NC(=O)CSC1CCCNC1[N]C1CCCO1 | 78.9 |
| C-N | C[N]C1NCCCC1SCC(N)=O + [CH]1CCCO1 | 79.9 |
| C-N | C[N]C1CCCO1 + NC(=O)CSC1[CH]NCCC1 | 75.9 |
| C-S | CN(C1[CH]CCCN1)C1CCCO1 + NC(=O)C[S] | 78.0 |
| C-S | CN(C1CCCO1)C1NCCCC1[S] + [CH2]C(N)=O | 72.5 |
| C-C | [CH2]SC1CCCNC1N(C)C1CCCO1 + N[C]=O | 81.8 |
| C-N | CN(C1CCCO1)C1NCCCC1SC[C]=O + [NH2] | 101.9 |
| C-H | [CH2]N(C1CCCO1)C1NCCCC1SCC(N)=O + [H] | 92.9 |
| C-H | CN([C]1CCCO1)C1NCCCC1SCC(N)=O + [H] | 90.2 |
| C-H | CN(C1[CH]CCO1)C1NCCCC1SCC(N)=O + [H] | 100.0 |
| C-H | CN(C1C[CH]CO1)C1NCCCC1SCC(N)=O + [H] | 98.3 |
| C-H | CN(C1CC[CH]O1)C1NCCCC1SCC(N)=O + [H] | 96.2 |
| C-H | CN([C]1NCCCC1SCC(N)=O)C1CCCO1 + [H] | 89.3 |
| N-H | CN(C1CCCO1)C1[N]CCCC1SCC(N)=O + [H] | 95.8 |
| C-H | CN(C1CCCO1)C1N[CH]CCC1SCC(N)=O + [H] | 89.5 |
| C-H | CN(C1CCCO1)C1NC[CH]CC1SCC(N)=O + [H] | 99.6 |
| C-H | CN(C1CCCO1)C1NCC[CH]C1SCC(N)=O + [H] | 98.7 |
| C-H | CN(C1CCCO1)C1NCCC[C]1SCC(N)=O + [H] | 95.1 |
| C-H | CN(C1CCCO1)C1NCCCC1S[CH]C(N)=O + [H] | 90.9 |
| N-H | CN(C1CCCO1)C1NCCCC1SCC([NH])=O + [H] | 113.4 |

### CN(C=NO)COc1cc(N)c2[nH]cnc2n1

| bond | radicals formed | enthalpy of homolysis (kcal/mol) |
| --- | --- | --- |
| C-N | [CH3] + Nc1cc(OC[N]C=NO)nc2nc[nH]c12 | 74.6 |
| C-N | C[N]COc1cc(N)c2[nH]cnc2n1 + [CH]=NO | 96.0 |
| N-O | CN(C=[N])COc1cc(N)c2[nH]cnc2n1 + [OH] | 61.7 |
| C-N | C[N]C=NO + [CH2]Oc1cc(N)c2[nH]cnc2n1 | 71.7 |
| C-O | [CH2]N(C)C=NO + Nc1cc([O])nc2nc[nH]c12 | 69.6 |
| C-O | CN(C=NO)C[O] + Nc1c[c]nc2nc[nH]c12 | 105.7 |
| C-N | CN(C=NO)COc1c[c]c2[nH]cnc2n1 + [NH2] | 105.3 |
| C-H | [CH2]N(C=NO)COc1cc(N)c2[nH]cnc2n1 + [H] | 93.4 |
| C-H | CN([C]=NO)COc1cc(N)c2[nH]cnc2n1 + [H] | 105.7 |
| O-H | CN(C=N[O])COc1cc(N)c2[nH]cnc2n1 + [H] | 88.3 |
| C-H | CN([CH]Oc1cc(N)c2[nH]cnc2n1)C=NO + [H] | 96.5 |
| C-H | CN(C=NO)COc1[c]c(N)c2[nH]cnc2n1 + [H] | 116.1 |
| N-H | CN(C=NO)COc1cc([NH])c2[nH]cnc2n1 + [H] | 91.4 |
| N-H | CN(C=NO)COc1cc(N)c2c(n1)N=C[N]2 + [H] | 88.9 |
| C-H | CN(C=NO)COc1cc(N)c2[nH][c]nc2n1 + [H] | 115.9 |

### CN(C=O)C1CC1

| bond | radicals formed | enthalpy of homolysis (kcal/mol) |
| --- | --- | --- |
| C-N | [CH3] + O=C[N]C1CC1 | 85.4 |
| C-N | C[N]C1CC1 + [CH]=O | 89.9 |
| C-N | C[N]C=O + [CH]1CC1 | 102.2 |
| C-H | [CH2]N(C=O)C1CC1 + [H] | 93.7 |
| C-H | CN([C]=O)C1CC1 + [H] | 94.4 |
| C-H | CN(C=O)[C]1CC1 + [H] | 100.6 |
| C-H | CN(C=O)C1[CH]C1 + [H] | 109.4 |

### CN(C=O)S(=O)(=O)c1ccns1

| bond | radicals formed | enthalpy of homolysis (kcal/mol) |
| --- | --- | --- |
| C-N | [CH3] + O=C[N]S(=O)(=O)c1ccns1 | 99.5 |
| C-N | C[N]S(=O)(=O)c1ccns1 + [CH]=O | 92.3 |
| N-S | C[N]C=O + O=[S](=O)c1ccns1 | 77.9 |
| C-S | CN(C=O)[S](=O)=O + [c]1ccns1 | 86.8 |
| C-H | [CH2]N(C=O)S(=O)(=O)c1ccns1 + [H] | 97.4 |
| C-H | CN([C]=O)S(=O)(=O)c1ccns1 + [H] | 96.7 |
| C-H | CN(C=O)S(=O)(=O)c1[c]cns1 + [H] | 118.1 |
| C-H | CN(C=O)S(=O)(=O)c1c[c]ns1 + [H] | 111.9 |